Binding of pairs of molecules (calculated, gas phase, best geometry found, against the relaxed molecules far apart, machine-learned potential, ±0.1 kcal/mol):

pair                    interaction energy (kcal/mol)
c1ccsc1 with NO         -3.8
N[C@@H](O)CBr with CCO  -7.3